Computed conformers (gas phase, atoms numbered as in the SMILES, hydrogens last, from a machine-learned potential, ±0.1 kcal/mol):

O=[N+]([O-])C[C@H](O)[C@@H](O)Br:

conformer: shape, ΔE (kcal/mol)
1: O1-N2-C4-C5 -51°; N2-C4-C5-O6 -66°; C4-C5-O6-H13 166°; C4-C5-C7-O8 64°; C5-C7-O8-H15 44°; hydrogen bond O8-H···O6 2.27 Å, 0.00
2: O1-N2-C4-C5 -109°; N2-C4-C5-O6 -174°; C4-C5-O6-H13 171°; C4-C5-C7-O8 64°; C5-C7-O8-H15 43°; hydrogen bond O8-H···O6 2.25 Å, 0.66
3: O1-N2-C4-C5 -59°; N2-C4-C5-O6 -60°; C4-C5-O6-H13 -66°; C4-C5-C7-O8 -55°; C5-C7-O8-H15 -171°, 1.30
4: O1-N2-C4-C5 -98°; N2-C4-C5-O6 -171°; C4-C5-O6-H13 -86°; C4-C5-C7-O8 69°; C5-C7-O8-H15 -179°; hydrogen bond O6-H···O8 2.17 Å, 2.68
5: O1-N2-C4-C5 -78°; N2-C4-C5-O6 75°; C4-C5-O6-H13 169°; C4-C5-C7-O8 73°; C5-C7-O8-H15 37°; hydrogen bond O8-H···O6 2.20 Å, 3.05

COC(=O)N(C(=O)[C@]12CC[C@@H]1[C@@](C)(S)CC2)c1ccccc1:

1: C1-O2-C3-O4 1°; O2-C3-N5-C6 -177°; C3-N5-C6-O7 -166°; N5-C6-C8-C9 -91°; C11-C12-S14-H34 -179°, 0.00
2: C1-O2-C3-O4 0°; O2-C3-N5-C6 -177°; C3-N5-C6-O7 -166°; N5-C6-C8-C9 -91°; C11-C12-S14-H34 -69°, 0.07
3: C1-O2-C3-O4 7°; O2-C3-N5-C6 19°; C3-N5-C6-O7 -163°; N5-C6-C8-C9 -102°; C11-C12-S14-H34 -179°, 1.88

NS(=O)(=O)c1ccc(F)cc1C(=O)O:

1: H15-N1-S2-O3 -173°; N1-S2-C5-C6 -112°; C10-C11-C12-O13 135°; C11-C12-O14-H20 178°; hydrogen bond N1-H···O13 2.03 Å, 0.00
2: H15-N1-S2-O3 29°; N1-S2-C5-C6 -109°; C10-C11-C12-O13 140°; C11-C12-O14-H20 178°; hydrogen bond N1-H···O13 2.12 Å, 1.00
3: H15-N1-S2-O3 55°; N1-S2-C5-C6 -105°; C10-C11-C12-O13 -45°; C11-C12-O14-H20 178°, 2.27
4: H15-N1-S2-O3 -106°; N1-S2-C5-C6 -103°; C10-C11-C12-O13 -43°; C11-C12-O14-H20 179°, 3.23
5: H15-N1-S2-O3 33°; N1-S2-C5-C6 -106°; C10-C11-C12-O13 123°; C11-C12-O14-H20 -11°; hydrogen bond N1-H···O13 2.15 Å, 5.47

CC(=O)N/C(=N/O)c1c(C)cc(F)cc1CO:

1: C1-C2-N4-C5 178°; C2-N4-C5-N6 142°; C5-N6-O7-H22 179°; N4-C5-C8-C9 -73°; C14-C15-C16-O17 71°; hydrogen bond O17-H···O3 1.96 Å, 0.00
2: C1-C2-N4-C5 179°; C2-N4-C5-N6 -141°; C5-N6-O7-H22 -179°; N4-C5-C8-C9 76°; C14-C15-C16-O17 -69°; hydrogen bond O17-H···O3 1.97 Å, 0.03
3: C1-C2-N4-C5 2°; C2-N4-C5-N6 -1°; C5-N6-O7-H22 -176°; N4-C5-C8-C9 -83°; C14-C15-C16-O17 -88°; hydrogen bond O17-H···O7 2.02 Å, 1.33
4: C1-C2-N4-C5 2°; C2-N4-C5-N6 160°; C5-N6-O7-H22 -174°; N4-C5-C8-C9 -73°; C14-C15-C16-O17 -85°; hydrogen bond O17-H···O7 2.00 Å, 1.57

CC(=O)N/C(=N\O)c1c(C)cc(F)cc1CO:

1: C1-C2-N4-C5 -174°; C2-N4-C5-N6 167°; C5-N6-O7-H22 178°; N4-C5-C8-C9 -67°; C14-C15-C16-O17 -94°; hydrogen bond O17-H···N6 2.11 Å, 0.00
2: C1-C2-N4-C5 180°; C2-N4-C5-N6 165°; C5-N6-O7-H22 177°; N4-C5-C8-C9 -65°; C14-C15-C16-O17 -95°; hydrogen bond O17-H···N6 2.11 Å, 0.02
3: C1-C2-N4-C5 180°; C2-N4-C5-N6 -164°; C5-N6-O7-H22 -180°; N4-C5-C8-C9 89°; C14-C15-C16-O17 -66°; hydrogen bond O17-H···O3 2.00 Å, 0.22
4: C1-C2-N4-C5 178°; C2-N4-C5-N6 -167°; C5-N6-O7-H22 -178°; N4-C5-C8-C9 72°; C14-C15-C16-O17 -22°, 2.16
5: C1-C2-N4-C5 -2°; C2-N4-C5-N6 168°; C5-N6-O7-H22 176°; N4-C5-C8-C9 -75°; C14-C15-C16-O17 15°, 3.01

C#Cc1nc(C(N)=O)cs1:

1: N4-C5-C6-N7 0°; C5-C6-N7-H12 -180°, 0.00
2: N4-C5-C6-N7 153°; C5-C6-N7-H12 -27°, 7.58